# Reaction enthalpies from bond strengths (computed, isolated molecules, 298.15 K, bond dissociation enthalpies in kJ/mol, machine-learned potential, ±1.9 kJ/mol)

NNc1cnco1 + hydrogen chloride, Cl → NNc1ocnc1Cl + hydrogen, [H][H]
Broken: C-H in NNc1cnco1 501.2, Cl-H in hydrogen chloride, Cl 431.1
Formed: C-Cl in NNc1ocnc1Cl 421.9, H-H in hydrogen, [H][H] 435.4
ΔH = 932.3 - 857.3 = 75.0 kJ/mol